Reaction enthalpies from bond strengths, calculated (gas phase, 298.15 K, bond dissociation enthalpies in kcal/mol, ±0.5 kcal/mol):

CP(C)N1CCCO1 + Cl → CP(C)N1CC(Cl)CO1 + [H][H]: ΔH 13.7 kcal/mol
  broken: C-H in CP(C)N1CCCO1 100.2, Cl-H in Cl 103.0
  formed: C-Cl in CP(C)N1CC(Cl)CO1 85.4, H-H in [H][H] 104.1

CC#CC(N)=O + [H][H] → C#CC(N)=O + C: ΔH -6.9 kcal/mol
  broken: C-C in CC#CC(N)=O 126.3, H-H in [H][H] 104.1
  formed: C-H in C#CC(N)=O 132.6, C-H in C 104.7

COc1cccc(S)c1 + CCl → C + COc1cc(S)ccc1Cl: ΔH -3.2 kcal/mol
  broken: H-C in COc1cccc(S)c1 113.3, C-Cl in CCl 83.6
  formed: H-C in C 104.7, C-Cl in COc1cc(S)ccc1Cl 95.4

OCCC(O)Cl + Cl → OCCl + CC(O)Cl: ΔH 6.9 kcal/mol
  broken: C-C in OCCC(O)Cl 89.5, Cl-H in Cl 103.0
  formed: C-Cl in OCCl 83.2, C-H in CC(O)Cl 102.4